## Conformers (calculated, isolated molecules, atoms numbered as in the SMILES, hydrogens last, ±0.004 eV)

### N[C@@H]1CCC[C@@H](Cl)C[C@@H]1C(F)F

| conformer | shape | energy above the lowest (eV) |
| --- | --- | --- |
| 1 | H13-N1-C2-C3 -171°; C8-C9-C10-F11 169° | 0.000 |
| 2 | H13-N1-C2-C3 -170°; C8-C9-C10-F11 56° | 0.086 |
| 3 | H13-N1-C2-C3 75°; C8-C9-C10-F11 53° | 0.131 |
| 4 | H13-N1-C2-C3 -73°; C8-C9-C10-F11 48° | 0.134 |
| 5 | H13-N1-C2-C3 -53°; C8-C9-C10-F11 -68° | 0.152 |

### N[C@@H]1CCC[C@H](Cl)C[C@@H]1C(F)F

| conformer | shape | energy above the lowest (eV) |
| --- | --- | --- |
| 1 | H13-N1-C2-C3 43°; C8-C9-C10-F11 178° | 0.000 |
| 2 | H13-N1-C2-C3 -39°; C8-C9-C10-F11 68° | 0.060 |
| 3 | H13-N1-C2-C3 -178°; C8-C9-C10-F11 -59° | 0.118 |
| 4 | H13-N1-C2-C3 179°; C8-C9-C10-F11 -68° | 0.146 |
| 5 | H13-N1-C2-C3 63°; C8-C9-C10-F11 180° | 0.156 |

### N[C@@H]1CCC[C@H](Cl)C[C@H]1C(F)F

| conformer | shape | energy above the lowest (eV) |
| --- | --- | --- |
| 1 | H13-N1-C2-C3 -61°; C8-C9-C10-F11 56° | 0.000 |
| 2 | H13-N1-C2-C3 55°; C8-C9-C10-F11 57° | 0.049 |
| 3 | H13-N1-C2-C3 -179°; C8-C9-C10-F11 -63° | 0.067 |
| 4 | H13-N1-C2-C3 -61°; C8-C9-C10-F11 -62° | 0.101 |
| 5 | H13-N1-C2-C3 52°; C8-C9-C10-F11 62° | 0.121 |

### N[C@@H]1CCC[C@@H](N[C@@H]2CCC[C@@H](S[C@]3(O)CC[C@H](O)CCN3)C2)C1

| conformer | shape | energy above the lowest (eV) |
| --- | --- | --- |
| 1 | H25-N1-C2-C3 -64°; C5-C6-N7-C8 176°; C6-N7-C8-C9 -174°; C11-C12-S13-C14 -152°; C12-S13-C14-O15 -56°; N1 on C2 axial; N7 on C6 equatorial; N7 on C8 equatorial; S13 on C12 axial; hydrogen bond O15-H···N1 2.03 Å | 0.000 |
| 2 | H25-N1-C2-C3 -180°; C5-C6-N7-C8 56°; C6-N7-C8-C9 -105°; C11-C12-S13-C14 -161°; C12-S13-C14-O15 -77°; N1 on C2 axial; N7 on C6 equatorial; N7 on C8 equatorial; S13 on C12 axial | 0.279 |
| 3 | H25-N1-C2-C3 -177°; C5-C6-N7-C8 -172°; C6-N7-C8-C9 42°; C11-C12-S13-C14 -100°; C12-S13-C14-O15 -68°; N1 on C2 axial; N7 on C6 equatorial; N7 on C8 equatorial; S13 on C12 axial | 0.344 |
| 4 | H25-N1-C2-C3 57°; C5-C6-N7-C8 -66°; C6-N7-C8-C9 -55°; C11-C12-S13-C14 -162°; C12-S13-C14-O15 -74° | 0.354 |
| 5 | H25-N1-C2-C3 -177°; C5-C6-N7-C8 -82°; C6-N7-C8-C9 -73°; C11-C12-S13-C14 -141°; C12-S13-C14-O15 -49° | 0.411 |

### N[C@@H]1CCC[C@@H](N[C@@H]2CCC[C@H](S[C@@]3(O)CC[C@H](O)CCN3)C2)C1

| conformer | shape | energy above the lowest (eV) |
| --- | --- | --- |
| 1 | H25-N1-C2-C3 -61°; C5-C6-N7-C8 -134°; C6-N7-C8-C9 66°; C11-C12-S13-C14 69°; C12-S13-C14-O15 -70°; N1 on C2 axial; N7 on C6 equatorial; N7 on C8 equatorial; S13 on C12 equatorial | 0.000 |
| 2 | H25-N1-C2-C3 65°; C5-C6-N7-C8 -175°; C6-N7-C8-C9 179°; C11-C12-S13-C14 84°; C12-S13-C14-O15 158°; N1 on C2 axial; N7 on C6 equatorial; N7 on C8 equatorial; S13 on C12 equatorial | 0.033 |
| 3 | H25-N1-C2-C3 -59°; C5-C6-N7-C8 42°; C6-N7-C8-C9 -175°; C11-C12-S13-C14 102°; C12-S13-C14-O15 -46°; N1 on C2 axial; N7 on C6 equatorial; N7 on C8 equatorial; S13 on C12 equatorial | 0.047 |
| 4 | H25-N1-C2-C3 -61°; C5-C6-N7-C8 -168°; C6-N7-C8-C9 35°; C11-C12-S13-C14 -50°; C12-S13-C14-O15 71°; N1 on C2 axial; N7 on C6 equatorial; N7 on C8 equatorial; S13 on C12 equatorial | 0.060 |
| 5 | H25-N1-C2-C3 65°; C5-C6-N7-C8 -62°; C6-N7-C8-C9 84°; C11-C12-S13-C14 84°; C12-S13-C14-O15 162°; N1 on C2 axial; N7 on C6 equatorial; N7 on C8 equatorial; S13 on C12 equatorial | 0.106 |

### N[C@@H]1CCC[C@@](NO)(NC(=O)[C@@H]2N[C@@H]2Br)C1

| conformer | shape | energy above the lowest (eV) |
| --- | --- | --- |
| 1 | H17-N1-C2-C3 42°; C5-C6-N7-O8 -179°; C6-N7-O8-H27 95°; C5-C6-N9-C10 59°; C6-N9-C10-O11 -8°; N1 on C2 axial; N7 on C6 axial; N9 on C6 equatorial; hydrogen bond O8-H···N1 2.26 Å; hydrogen bond N13-H···O11 2.22 Å | 0.000 |
| 2 | H17-N1-C2-C3 -168°; C5-C6-N7-O8 174°; C6-N7-O8-H27 126°; C5-C6-N9-C10 -68°; C6-N9-C10-O11 10°; N1 on C2 axial; N7 on C6 axial; N9 on C6 equatorial; hydrogen bond N7-H···O11 2.22 Å; hydrogen bond N13-H···O11 2.23 Å | 0.079 |
| 3 | H17-N1-C2-C3 -54°; C5-C6-N7-O8 -151°; C6-N7-O8-H27 -80°; C5-C6-N9-C10 -158°; C6-N9-C10-O11 -5°; N1 on C2 equatorial; N7 on C6 equatorial; N9 on C6 axial; hydrogen bond O8-H···O11 1.84 Å; hydrogen bond N9-H···N13 2.17 Å | 0.147 |
| 4 | H17-N1-C2-C3 -179°; C5-C6-N7-O8 67°; C6-N7-O8-H27 -126°; C5-C6-N9-C10 -173°; C6-N9-C10-O11 -4°; N1 on C2 equatorial; N7 on C6 equatorial; N9 on C6 axial; hydrogen bond N7-H···O11 2.21 Å | 0.192 |